Calculated heats of reaction (isolated molecules, 298.15 K, ±5 kJ/mol)

| reaction | reaction enthalpy (kJ/mol) | Gibbs energy of reaction (kJ/mol) |
| --- | --- | --- |
| O=C(O)c1ncc(Cc2nccc3c2CNCN3)cc1Br + O[N+](=O)[O-] (nitric acid) → O=C(O)c1ncc(Cc2nccc3c2CNCN3)c([N+](=O)[O-])c1Br + O (water) | -90 | -84 |
| O=C(O)c1ncc(Cc2nccc3c2CNCN3)cc1Br + C (methane) → Cc1cnc(C(=O)O)c(Br)c1 + Cc1nccc2c1CNCN2 | 15 | -3 |
| O=C(O)c1ncc(Cc2nccc3c2CNCN3)cc1Br + ClCl (chlorine) → O=C(O)c1ncc(Cc2nccc3c2CNCN3)c(Cl)c1Br + Cl (hydrogen chloride) | -109 | -106 |
| O=C(O)c1ncc(Cc2nccc3c2CNCN3)cc1Br + C (methane) → Cc1ncc(Cc2nccc3c2CNCN3)cc1Br + O=CO (formic acid) | 16 | 5 |
| O=C(O)c1ncc(Cc2nccc3c2CNCN3)cc1Br + CO (methanol) → COC(=O)c1ncc(Cc2nccc3c2CNCN3)cc1Br + O (water) | -9 | -5 |
| O=C(O)c1ncc(Cc2nccc3c2CNCN3)cc1Br + O[N+](=O)[O-] (nitric acid) → O=C(O)c1ncc(Cc2ncc([N+](=O)[O-])c3c2CNCN3)cc1Br + O (water) | -128 | -121 |
| O=C(O)c1ncc(Cc2nccc3c2CNCN3)cc1Br + ClCl (chlorine) → O=C(O)c1ncc(C(Cl)c2nccc3c2CNCN3)cc1Br + Cl (hydrogen chloride) | -109 | -107 |
| O=C(O)c1ncc(Cc2nccc3c2CNCN3)cc1Br + ClCl (chlorine) → O=C(O)c1ncc(Cc2nccc3c2CNC(Cl)N3)cc1Br + Cl (hydrogen chloride) | -138 | -134 |